A relaxed molecule, computed positions (bohr). Atoms in the order of the SMILES, hydrogens last

atom x y z
C1 -0.048 4.371 3.721
C2 0.249 2.891 1.686
C3 -0.192 0.203 1.870
C4 0.005 -1.535 -0.004
C5 -0.534 -4.123 0.585
N6 -0.874 -6.213 1.141
C7 0.805 -0.914 -2.624
O8 2.093 0.898 -3.176
C9 -0.146 -2.562 -4.790
O10 -1.998 -3.866 -4.615
H11 -0.603 3.590 5.528
H12 0.268 6.385 3.623
H13 0.835 3.675 -0.102
H14 -0.791 -0.486 3.705
H15 0.930 -2.314 -6.552

Bonds of each atom but hydrogen, with their lengths:
C1: C2 2.534, H11 2.045, H12 2.041
C2: C1 2.534, C3 2.730, H13 2.038
C3: C2 2.730, C4 2.563, H14 2.050
C4: C3 2.563, C5 2.708, C7 2.809
C5: C4 2.708, N6 2.189
N6: C5 2.189
C7: C4 2.809, O8 2.291, C9 2.883
O8: C7 2.291
C9: C7 2.883, O10 2.272, H15 2.079
O10: C9 2.272

Double bonds: C1=C2, C3=C4, C7=O8, C9=O10
Triple bond: C5#N6

C3=C4 Z: C2 and C7 on the same side

SMILES: C=C/C=C(/C#N)C(=O)C=O